# Reaction enthalpies from bond strengths (calculated, isolated molecules, 298.15 K, bond dissociation enthalpies in kJ/mol, machine-learned potential, ±1.8 kJ/mol)

CC(C)CN + chlorine, ClCl -> NCCl + CC(C)Cl
Broken: C-C in CC(C)CN 336.9, Cl-Cl in chlorine, ClCl 242.0
Formed: C-Cl in NCCl 342.8, C-Cl in CC(C)Cl 356.8
ΔH = 578.9 - 699.6 = -120.7 kJ/mol